**Calculated interaction energies (isolated molecules, molecules kept rigid in the shapes that they have in contact, zero with the same shapes far apart, ±0.4 kJ/mol)**

C[C@@H](S)CO and CF, H···F:

distance (Å): interaction energy (kJ/mol)
1.59: -6.7
1.79: -19.6
1.99: -22.3
2.19: -20.9
2.39: -18.1
2.69: -13.9
2.99: -10.5
3.49: -6.6
3.99: -4.3
4.99: -2.1
5.99: -1.2
7.99: -0.5

C=C=CO and CO, H···O:

1.42: -10.0
1.62: -32.3
1.82: -37.1
2.02: -34.6
2.22: -29.7
2.52: -22.1
2.82: -15.8
3.32: -8.8
3.82: -5.0
4.82: -1.7
5.82: -0.6
7.82: -0.2

C=O and C=CC=O, C···O:

2.29: -9.3
2.49: -18.5
2.69: -20.3
2.89: -19.1
3.09: -16.8
3.39: -13.0
3.69: -9.9
4.19: -6.4
4.69: -4.4
5.69: -2.2
6.69: -1.3
8.69: -0.6

F[C@@H]1O[C@@H]1Br and CC(C)=O, O···C:

2.53: -12.9
2.73: -25.0
2.93: -27.7
3.13: -26.2
3.33: -23.1
3.63: -18.1
3.93: -13.8
4.43: -8.9
4.93: -5.9
5.93: -2.8
6.93: -1.6
8.93: -0.7

CS[C@@H](C)CN and CBr, N···Br:

3.22: -10.1
3.42: -17.2
3.62: -18.9
3.82: -17.9
4.02: -15.9
4.32: -12.3
4.62: -9.2
5.12: -5.6
5.62: -3.4
6.62: -1.4
7.62: -0.7
9.62: -0.2

[NH4+] and O=S=O, H···O:

1.35: -27.7
1.55: -56.0
1.75: -61.9
1.95: -58.8
2.15: -52.5
2.45: -42.7
2.75: -34.5
3.25: -25.1
3.75: -19.0
4.75: -12.0
5.75: -8.5
7.75: -5.0